Heats of reaction (calculated, gas phase, 298.15 K, ±4 kJ/mol):

reaction: type | ΔH (kJ/mol) | Gibbs energy of reaction (kJ/mol)
CC(C)c1cccc2ccc(N)cc12 + methane (C) = ethane (CC) + CCc1cccc2ccc(N)cc12: exchange of groups with methane | 12.4 | 7.0
CC(C)c1cccc2ccc(N)cc12 + chlorine (ClCl) = CC(CCl)c1cccc2ccc(N)cc12 + hydrogen chloride (Cl): chlorination of a saturated carbon | -123.9 | -121.3
CC(C)c1cccc2ccc(O)cc12 + chlorine (ClCl) = CC(C)c1cc(Cl)cc2ccc(O)cc12 + hydrogen chloride (Cl): chlorination of the aromatic ring | -124.7 | -122.9
CC(C)c1cccc2ccc(O)cc12 + chlorine (ClCl) = CC(C)c1c(Cl)ccc2ccc(O)cc12 + hydrogen chloride (Cl): chlorination of the aromatic ring | -109.9 | -109.1
CC(C)c1cccc2ccc(S)cc12 + chlorine (ClCl) = CC(CCl)c1cccc2ccc(S)cc12 + hydrogen chloride (Cl): chlorination of a saturated carbon | -122.4 | -119.3
CC(C)c1cccc2ccc(S)cc12 + chlorine (ClCl) = CC(C)c1ccc(Cl)c2ccc(S)cc12 + hydrogen chloride (Cl): chlorination of the aromatic ring | -122.3 | -121.0
CCc1ccc2cccc(Br)c2c1 + nitric acid (O[N+](=O)[O-]) = CCc1cc2c(Br)cccc2cc1[N+](=O)[O-] + water (O): nitration of the aromatic ring with nitric acid | -114.4 | -106.9
CCc1ccc2cccc(Br)c2c1 + chlorine (ClCl) = CCc1ccc2cc(Cl)cc(Br)c2c1 + hydrogen chloride (Cl): chlorination of the aromatic ring | -120.8 | -118.7